## Isomers (calculated, gas phase, 298.15 K)

### C15H14N4O2 (±1.3 kJ/mol)

isomer	relative enthalpy (kJ/mol)
C#Cn1cc(/N=C(\C[C@H](O)C(N)=O)c2ccccc2)cn1	16
C#Cn1cc(/N=C(/C[C@H](O)C(N)=O)c2ccccc2)cn1	0

### C13H18N2O (±1.1 kJ/mol)

isomer	relative enthalpy (kJ/mol)
C=CO[C@H](/C=C\c1ccc(N)cc1)N(C)C	4
C=CO[C@H](/C=C/c1ccc(N)cc1)N(C)C	0

### C9H9FO (±0.9 kJ/mol)

isomer	relative enthalpy (kJ/mol)
C=C/C=C(/CF)C(=O)C#CC	8
C=C/C=C(\CF)C(=O)C#CC	0

### C5H8F3NO (±1.9 kJ/mol)

isomer	relative enthalpy (kJ/mol)
NC/C=C/OCC(F)(F)F	168
CC[C@H]1N[C@H]1OC(F)(F)F	157
OCCC/N=C/C(F)(F)F	141
CCNC(=O)CC(F)(F)F	0

### C11H15BO2 (±1 kJ/mol)

isomer	relative enthalpy (kJ/mol)
OB(O)[C@H]1CC[C@H]1Cc1ccccc1	10
OB(O)[C@H]1CC[C@@H]1Cc1ccccc1	0

### C17H26O (±1.2 kJ/mol)

isomer	relative enthalpy (kJ/mol)
COc1ccc([C@@H]2CC[C@H](C(C)(C)C)CC2)cc1	20
COc1ccc([C@@H]2CC[C@@H](C(C)(C)C)CC2)cc1	0

### C12H16O2 (±1 kJ/mol)

isomer	relative enthalpy (kJ/mol)
OC[C@H]1CCC[C@H](c2ccccc2)O1	13
OC[C@H]1CCC[C@@H](c2ccccc2)O1	0

### C12H13NO2S (±1.1 kJ/mol)

isomer	relative enthalpy (kJ/mol)
C=C/C=C(/C(=O)c1ccc(N)cc1)[S@](C)=O	7
C=C/C=C(\C(=O)c1ccc(N)cc1)[S@](C)=O	0